Bond dissociation enthalpies, computed (gas phase, 298.15 K, some bonds left out, machine-learned potential, ±0.5 kcal/mol)

**CC(C)C(CCC#N)=NO**

bond	radicals formed	bond dissociation enthalpy (kcal/mol)
N-O	CC(C)C(=[N])CCC#N + hydroxyl radical, [OH]	62.4
C-C	[CH2]C(=NO)C(C)C + [CH2]C#N	71.1
C-C	methyl radical, [CH3] + C[CH]C(CCC#N)=NO	75.0
O-H	CC(C)C(CCC#N)=N[O] + hydrogen atom, [H]	84.8
C-H	CC(C)C([CH]CC#N)=NO + hydrogen atom, [H]	88.4
C-H	CC(C)C(C[CH]C#N)=NO + hydrogen atom, [H]	92.7
C-C	isopropyl radical, C[CH]C + N#CCC[C]=NO	95.2
C-C	CC(C)[C]=NO + [CH2]CC#N	97.1
C-H	[CH2]C(C)C(CCC#N)=NO + hydrogen atom, [H]	102.0
C-C	[CH2]CC(=NO)C(C)C + [C]#N	121.4

**CC(C)C(CCO)=NO**

bond	radicals formed	bond dissociation enthalpy (kcal/mol)
N-O	CC(C)C(=[N])CCO + hydroxyl radical, [OH]	61.2
C-C	[CH2]C(=NO)C(C)C + [CH2]O	75.5
C-C	methyl radical, [CH3] + C[CH]C(CCO)=NO	76.2
O-H	CC(C)C(CCO)=N[O] + hydrogen atom, [H]	85.4
C-H	CC(C)C([CH]CO)=NO + hydrogen atom, [H]	88.7
C-C	isopropyl radical, C[CH]C + OCC[C]=NO	93.6
C-H	CC(C)C(C[CH]O)=NO + hydrogen atom, [H]	93.6
C-O	[CH2]CC(=NO)C(C)C + hydroxyl radical, [OH]	95.8
C-C	CC(C)[C]=NO + [CH2]CO	97.3
C-H	[CH2]C(C)C(CCO)=NO + hydrogen atom, [H]	102.5
O-H	CC(C)C(CC[O])=NO + hydrogen atom, [H]	106.1

**CC(C)C(CP(C)C)=NO**

bond	radicals formed	bond dissociation enthalpy (kcal/mol)
N-O	CC(C)C(=[N])CP(C)C + hydroxyl radical, [OH]	61.7
C-P	[CH2]C(=NO)C(C)C + C[P]C	61.9
C-P	C[P]CC(=NO)C(C)C + methyl radical, [CH3]	74.1
C-C	methyl radical, [CH3] + C[CH]C(CP(C)C)=NO	75.6
O-H	CC(C)C(CP(C)C)=N[O] + hydrogen atom, [H]	84.4
C-H	C[C](C)C(CP(C)C)=NO + hydrogen atom, [H]	85.5
C-H	CC(C)C([CH]P(C)C)=NO + hydrogen atom, [H]	87.3
C-C	CC(C)[C]=NO + [CH2]P(C)C	91.9
C-C	isopropyl radical, C[CH]C + CP(C)C[C]=NO	94.2
C-H	[CH2]P(C)CC(=NO)C(C)C + hydrogen atom, [H]	97.6
C-H	[CH2]C(C)C(CP(C)C)=NO + hydrogen atom, [H]	102.5